Conformers, calculated (gas phase, atoms numbered as in the SMILES, hydrogens last, from a machine-learned potential, ±0.4 kJ/mol)

O=Cc1cc(S(=O)(=O)Nc2ccccc2)[nH]n1:

| conformer | shape | relative energy (kJ/mol) |
| --- | --- | --- |
| 1 | O1-C2-C3-C4 -1°; C4-C5-S6-O7 -168°; C5-S6-N9-C10 53°; S6-N9-C10-C11 -111° | 0.00 |
| 2 | O1-C2-C3-C4 -1°; C4-C5-S6-O7 -43°; C5-S6-N9-C10 -59°; S6-N9-C10-C11 115° | 1.98 |
| 3 | O1-C2-C3-C4 0°; C4-C5-S6-O7 43°; C5-S6-N9-C10 58°; S6-N9-C10-C11 67° | 2.00 |
| 4 | O1-C2-C3-C4 0°; C4-C5-S6-O7 44°; C5-S6-N9-C10 -76°; S6-N9-C10-C11 -91° | 10.45 |
| 5 | O1-C2-C3-C4 0°; C4-C5-S6-O7 174°; C5-S6-N9-C10 80°; S6-N9-C10-C11 -29° | 10.98 |

O=Cc1cc([N+](=O)[O-])cnc1F:

| conformer | shape | relative energy (kJ/mol) |
| --- | --- | --- |
| 1 | O1-C2-C3-C4 0°; C4-C5-N6-O7 -179° | 0.00 |
| 2 | O1-C2-C3-C4 178°; C4-C5-N6-O7 1° | 10.17 |

O=Cc1cc2c(c(OC(F)(F)F)c1)CCOCC2:

| conformer | shape | relative energy (kJ/mol) |
| --- | --- | --- |
| 1 | O1-C2-C3-C4 -1°; C6-C7-O8-C9 100°; C7-O8-C9-F10 65° | 0.00 |
| 2 | O1-C2-C3-C4 0°; C6-C7-O8-C9 -101°; C7-O8-C9-F10 -66° | 1.21 |
| 3 | O1-C2-C3-C4 179°; C6-C7-O8-C9 100°; C7-O8-C9-F10 -56° | 2.19 |
| 4 | O1-C2-C3-C4 179°; C6-C7-O8-C9 177°; C7-O8-C9-F10 -179° | 4.80 |
| 5 | O1-C2-C3-C4 180°; C6-C7-O8-C9 101°; C7-O8-C9-F10 -53° | 16.17 |